## Computed heats of reaction (isolated molecules, 298.15 K, machine-learned potential, ±3 kJ/mol)

reaction: type | heat of reaction (kJ/mol) | Gibbs energy of reaction (kJ/mol)
CSC(=O)CC(=O)c1ccco1 + hydroxylamine, NO = CSC(=O)CC(=NO)c1ccco1 + water, O: oxime formation | -50.3 | -41.8
C=CCNC(=O)c1cccc(Br)c1 + chlorine, ClCl = C=CC(Cl)NC(=O)c1cccc(Br)c1 + hydrogen chloride, Cl: chlorination of a saturated carbon | -127.3 | -123.1